Conformers, calculated (isolated molecules, atoms numbered as in the SMILES, hydrogens last, from a machine-learned potential, ±0.004 eV):

C=C/C=C(\C(=O)CN)P(C)C:

conformer	shape	relative energy (eV)
1	C1-C2-C3-C4 -179°; C3-C4-C5-O6 -108°; C4-C5-C7-N8 177°; C5-C7-N8-H18 -60°; C3-C4-P9-C10 116°	0.000
2	C1-C2-C3-C4 -178°; C3-C4-C5-O6 -103°; C4-C5-C7-N8 164°; C5-C7-N8-H18 28°; C3-C4-P9-C10 118°	0.029
3	C1-C2-C3-C4 -35°; C3-C4-C5-O6 115°; C4-C5-C7-N8 172°; C5-C7-N8-H18 44°; C3-C4-P9-C10 -115°	0.065

C=C/C=C(/C(=O)CN)c1ccc([N+](=O)[O-])cc1:

conformer	shape	relative energy (eV)
1	C1-C2-C3-C4 -179°; C3-C4-C5-O6 8°; C4-C5-C7-N8 176°; C5-C7-N8-H24 56°; C3-C4-C9-C10 -110°	0.000
2	C1-C2-C3-C4 -180°; C3-C4-C5-O6 -5°; C4-C5-C7-N8 -179°; C5-C7-N8-H24 -62°; C3-C4-C9-C10 -82°	0.002
3	C1-C2-C3-C4 180°; C3-C4-C5-O6 180°; C4-C5-C7-N8 -180°; C5-C7-N8-H24 -58°; C3-C4-C9-C10 -90°	0.009
4	C1-C2-C3-C4 -178°; C3-C4-C5-O6 -179°; C4-C5-C7-N8 171°; C5-C7-N8-H24 23°; C3-C4-C9-C10 -124°	0.016
5	C1-C2-C3-C4 179°; C3-C4-C5-O6 -8°; C4-C5-C7-N8 -167°; C5-C7-N8-H24 -145°; C3-C4-C9-C10 107°	0.016

C=C/C=C(\C(=O)CO)N(C)C:

conformer	shape	relative energy (eV)
1	C1-C2-C3-C4 179°; C3-C4-C5-O6 45°; C4-C5-C7-O8 180°; C5-C7-O8-H18 -5°; C3-C4-N9-C10 -126°; hydrogen bond O8-H···O6 2.00 Å	0.000
2	C1-C2-C3-C4 39°; C3-C4-C5-O6 -103°; C4-C5-C7-O8 180°; C5-C7-O8-H18 -1°; C3-C4-N9-C10 4°; hydrogen bond O8-H···O6 2.04 Å	0.197

C=C/C=C(/C(=O)CO)[S@](C)=O:

conformer	shape	relative energy (eV)
1	C1-C2-C3-C4 -178°; C3-C4-C5-O6 -177°; C4-C5-C7-O8 -179°; C5-C7-O8-H18 -3°; C3-C4-S9-C10 110°; hydrogen bond O8-H···O6 1.98 Å	0.000
2	C1-C2-C3-C4 174°; C3-C4-C5-O6 -17°; C4-C5-C7-O8 -29°; C5-C7-O8-H18 82°; C3-C4-S9-C10 -86°; hydrogen bond O8-H···O11 1.80 Å	0.039
3	C1-C2-C3-C4 177°; C3-C4-C5-O6 24°; C4-C5-C7-O8 -178°; C5-C7-O8-H18 -6°; C3-C4-S9-C10 -112°; hydrogen bond O8-H···O6 2.00 Å	0.080
4	C1-C2-C3-C4 -178°; C3-C4-C5-O6 -172°; C4-C5-C7-O8 52°; C5-C7-O8-H18 67°; C3-C4-S9-C10 105°	0.167

C=C/C=C(\C(=O)CO)[S@](C)=O:

conformer	shape	relative energy (eV)
1	C1-C2-C3-C4 180°; C3-C4-C5-O6 -32°; C4-C5-C7-O8 178°; C5-C7-O8-H18 4°; C3-C4-S9-C10 111°; hydrogen bond O8-H···O6 2.00 Å	0.000
2	C1-C2-C3-C4 178°; C3-C4-C5-O6 52°; C4-C5-C7-O8 34°; C5-C7-O8-H18 -78°; C3-C4-S9-C10 -122°; hydrogen bond O8-H···O11 1.84 Å	0.008
3	C1-C2-C3-C4 -178°; C3-C4-C5-O6 -134°; C4-C5-C7-O8 -176°; C5-C7-O8-H18 -12°; C3-C4-S9-C10 104°; hydrogen bond O8-H···O6 2.04 Å	0.046
4	C1-C2-C3-C4 178°; C3-C4-C5-O6 43°; C4-C5-C7-O8 -67°; C5-C7-O8-H18 80°; C3-C4-S9-C10 -123°; hydrogen bond O8-H···O11 1.77 Å	0.051
5	C1-C2-C3-C4 -38°; C3-C4-C5-O6 93°; C4-C5-C7-O8 -9°; C5-C7-O8-H18 -59°; C3-C4-S9-C10 -120°; hydrogen bond O8-H···O11 1.90 Å	0.135

C=C/C=C(/C(=O)CO)[N+](=O)[O-]:

conformer	shape	relative energy (eV)
1	C1-C2-C3-C4 178°; C3-C4-C5-O6 -1°; C4-C5-C7-O8 170°; C5-C7-O8-H18 7°; C3-C4-N9-O10 -130°; hydrogen bond O8-H···O6 2.01 Å	0.000
2	C1-C2-C3-C4 -180°; C3-C4-C5-O6 179°; C4-C5-C7-O8 180°; C5-C7-O8-H18 0°; C3-C4-N9-O10 94°; hydrogen bond O8-H···O6 2.02 Å	0.067
3	C1-C2-C3-C4 -180°; C3-C4-C5-O6 -18°; C4-C5-C7-O8 -29°; C5-C7-O8-H18 99°; C3-C4-N9-O10 -39°	0.078
4	C1-C2-C3-C4 -178°; C3-C4-C5-O6 -13°; C4-C5-C7-O8 -36°; C5-C7-O8-H18 -78°; C3-C4-N9-O10 -49°	0.122